**Computed enthalpies of isomers of C3H7NOS (gas phase, 298.15 K, ±1.2 kJ/mol)**

isomer: relative enthalpy (kJ/mol)
- CS[N@@]1C[C@@H]1O: 223.0
- CS[C@@H]1N[C@@H]1O: 175.4
- N/C=C\OCS: 155.8
- OCC/N=C\S: 120.4
- CNC(=O)CS: 19.2
- CSCC(N)=O: 0.0